## Computed enthalpies of homolysis of CP(C)CN=C=O (gas phase, 298.15 K, ±0.019 eV)

bond: radicals formed, enthalpy of homolysis (eV)
- C-P: C[P]C + [CH2]N=C=O, 2.858
- C-P: methyl radical ([CH3]) + C[P]CN=C=O, 3.310
- C-N: [CH2]P(C)C + [N]=C=O, 3.699
- C-H: CP(C)[CH]N=C=O + hydrogen atom ([H]), 3.929
- C-H: [CH2]P(C)CN=C=O + hydrogen atom ([H]), 4.282